Reaction enthalpies from bond strengths, computed (gas phase, 298.15 K, bond dissociation enthalpies in kJ/mol, ±2 kJ/mol)

CC(C)C(O)C(=O)OCS(C)(=O)=O + ammonia, N → CC(C)C(N)C(=O)OCS(C)(=O)=O + water, O; broken C-O in CC(C)C(O)C(=O)OCS(C)(=O)=O 375.8, N-H in ammonia, N 448.6; formed C-N in CC(C)C(N)C(=O)OCS(C)(=O)=O 337.2, O-H in water, O 496.4; ΔH 824.4 - 833.6 = -9.2 kJ/mol